Bond dissociation enthalpy by substituent (calculated, isolated molecules, 298.15 K, ±0.5 kcal/mol)

substituent: molecule | product | bond dissociation enthalpy (kcal/mol)
- methyl: Cc1cccc(Cc2ccccc2)n1 | Cc1c[c]cc(Cc2ccccc2)n1 + [H] | 111.3
- tert-butyl: CC(C)(C)c1cccc(Cc2ccccc2)n1 | CC(C)(C)c1c[c]cc(Cc2ccccc2)n1 + [H] | 111.5
- dimethylamino: CN(C)c1cccc(Cc2ccccc2)n1 | CN(C)c1c[c]cc(Cc2ccccc2)n1 + [H] | 111.6
- isopropyl: CC(C)c1cccc(Cc2ccccc2)n1 | CC(C)c1c[c]cc(Cc2ccccc2)n1 + [H] | 111.7
- amino: Nc1cccc(Cc2ccccc2)n1 | Nc1c[c]cc(Cc2ccccc2)n1 + [H] | 111.7
- ethyl: CCc1cccc(Cc2ccccc2)n1 | CCc1c[c]cc(Cc2ccccc2)n1 + [H] | 111.7
- aminomethyl: NCc1cccc(Cc2ccccc2)n1 | NCc1c[c]cc(Cc2ccccc2)n1 + [H] | 111.7
- acetyl: CC(=O)c1cccc(Cc2ccccc2)n1 | CC(=O)c1c[c]cc(Cc2ccccc2)n1 + [H] | 111.8
- cyclopropyl: c1ccc(Cc2cccc(C3CC3)n2)cc1 | [c]1cc(Cc2ccccc2)nc(C2CC2)c1 + [H] | 111.8
- hydroxymethyl: OCc1cccc(Cc2ccccc2)n1 | OCc1c[c]cc(Cc2ccccc2)n1 + [H] | 111.8
- H: 2-benzylpyridine, c1ccc(Cc2ccccn2)cc1 | [c]1ccnc(Cc2ccccc2)c1 + [H] | 111.8
- methylthio: CSc1cccc(Cc2ccccc2)n1 | CSc1c[c]cc(Cc2ccccc2)n1 + [H] | 111.8
- acetamido: CC(=O)Nc1cccc(Cc2ccccc2)n1 | CC(=O)Nc1c[c]cc(Cc2ccccc2)n1 + [H] | 111.8
- vinyl: C=Cc1cccc(Cc2ccccc2)n1 | C=Cc1c[c]cc(Cc2ccccc2)n1 + [H] | 111.9
- carbamoyl: NC(=O)c1cccc(Cc2ccccc2)n1 | NC(=O)c1c[c]cc(Cc2ccccc2)n1 + [H] | 112.1
- mercapto: Sc1cccc(Cc2ccccc2)n1 | Sc1c[c]cc(Cc2ccccc2)n1 + [H] | 112.1
- methoxy: COc1cccc(Cc2ccccc2)n1 | COc1c[c]cc(Cc2ccccc2)n1 + [H] | 112.2
- ethynyl: C#Cc1cccc(Cc2ccccc2)n1 | C#Cc1c[c]cc(Cc2ccccc2)n1 + [H] | 112.2
- formyl: O=Cc1cccc(Cc2ccccc2)n1 | O=Cc1c[c]cc(Cc2ccccc2)n1 + [H] | 112.2
- methoxycarbonyl: COC(=O)c1cccc(Cc2ccccc2)n1 | COC(=O)c1c[c]cc(Cc2ccccc2)n1 + [H] | 112.2
- bromo: Brc1cccc(Cc2ccccc2)n1 | Brc1c[c]cc(Cc2ccccc2)n1 + [H] | 112.3
- hydroxy: Oc1cccc(Cc2ccccc2)n1 | Oc1c[c]cc(Cc2ccccc2)n1 + [H] | 112.4
- methylsulfonyl: CS(=O)(=O)c1cccc(Cc2ccccc2)n1 | CS(=O)(=O)c1c[c]cc(Cc2ccccc2)n1 + [H] | 112.4
- chloro: Clc1cccc(Cc2ccccc2)n1 | Clc1c[c]cc(Cc2ccccc2)n1 + [H] | 112.4
- carboxy: O=C(O)c1cccc(Cc2ccccc2)n1 | O=C(O)c1c[c]cc(Cc2ccccc2)n1 + [H] | 112.5
- acetoxy: CC(=O)Oc1cccc(Cc2ccccc2)n1 | CC(=O)Oc1c[c]cc(Cc2ccccc2)n1 + [H] | 112.5
- trifluoromethyl: FC(F)(F)c1cccc(Cc2ccccc2)n1 | FC(F)(F)c1c[c]cc(Cc2ccccc2)n1 + [H] | 112.6
- fluoro: Fc1cccc(Cc2ccccc2)n1 | Fc1c[c]cc(Cc2ccccc2)n1 + [H] | 112.7
- cyano: N#Cc1cccc(Cc2ccccc2)n1 | N#Cc1c[c]cc(Cc2ccccc2)n1 + [H] | 112.8
- nitro: O=[N+]([O-])c1cccc(Cc2ccccc2)n1 | O=[N+]([O-])c1c[c]cc(Cc2ccccc2)n1 + [H] | 112.8

- dimethylamino: CN(C)c1cccc(C#N)c1 | CN(C)c1[c]ccc(C#N)c1 + [H] | 111.6
- carbamoyl: N#Cc1cccc(C(N)=O)c1 | N#Cc1cc[c]c(C(N)=O)c1 + [H] | 111.7
- tert-butyl: CC(C)(C)c1cccc(C#N)c1 | CC(C)(C)c1[c]ccc(C#N)c1 + [H] | 111.7
- isopropyl: CC(C)c1cccc(C#N)c1 | CC(C)c1[c]ccc(C#N)c1 + [H] | 112.4
- cyclopropyl: N#Cc1cccc(C2CC2)c1 | N#Cc1cc[c]c(C2CC2)c1 + [H] | 112.5
- vinyl: C=Cc1cccc(C#N)c1 | C=Cc1[c]ccc(C#N)c1 + [H] | 112.6
- acetyl: CC(=O)c1cccc(C#N)c1 | CC(=O)c1[c]ccc(C#N)c1 + [H] | 112.6
- methylthio: CSc1cccc(C#N)c1 | CSc1[c]ccc(C#N)c1 + [H] | 112.9
- aminomethyl: N#Cc1cccc(CN)c1 | N#Cc1cc[c]c(CN)c1 + [H] | 112.9
- ethyl: CCc1cccc(C#N)c1 | CCc1[c]ccc(C#N)c1 + [H] | 112.9
- methyl: Cc1cccc(C#N)c1 | Cc1[c]ccc(C#N)c1 + [H] | 112.9
- phenyl: N#Cc1cccc(-c2ccccc2)c1 | N#Cc1cc[c]c(-c2ccccc2)c1 + [H] | 113.0
- hydroxymethyl: N#Cc1cccc(CO)c1 | N#Cc1cc[c]c(CO)c1 + [H] | 113.0
- benzyl: N#Cc1cccc(Cc2ccccc2)c1 | N#Cc1cc[c]c(Cc2ccccc2)c1 + [H] | 113.1
- H: benzonitrile, N#Cc1ccccc1 | N#Cc1cc[c]cc1 + [H] | 113.2
- methoxy: COc1cccc(C#N)c1 | COc1[c]ccc(C#N)c1 + [H] | 113.3
- mercapto: N#Cc1cccc(S)c1 | N#Cc1cc[c]c(S)c1 + [H] | 113.3
- amino: N#Cc1cccc(N)c1 | N#Cc1cc[c]c(N)c1 + [H] | 113.6
- acetamido: CC(=O)Nc1cccc(C#N)c1 | CC(=O)Nc1[c]ccc(C#N)c1 + [H] | 113.6
- acetoxy: CC(=O)Oc1cccc(C#N)c1 | CC(=O)Oc1[c]ccc(C#N)c1 + [H] | 113.7
- hydroxy: N#Cc1cccc(O)c1 | N#Cc1cc[c]c(O)c1 + [H] | 113.8
- formyl: N#Cc1cccc(C=O)c1 | N#Cc1cc[c]c(C=O)c1 + [H] | 114.1
- methoxycarbonyl: COC(=O)c1cccc(C#N)c1 | COC(=O)c1[c]ccc(C#N)c1 + [H] | 114.4
- ethynyl: C#Cc1cccc(C#N)c1 | C#Cc1[c]ccc(C#N)c1 + [H] | 114.5
- bromo: N#Cc1cccc(Br)c1 | N#Cc1cc[c]c(Br)c1 + [H] | 114.5
- carboxy: N#Cc1cccc(C(=O)O)c1 | N#Cc1cc[c]c(C(=O)O)c1 + [H] | 114.5
- trifluoromethyl: N#Cc1cccc(C(F)(F)F)c1 | N#Cc1cc[c]c(C(F)(F)F)c1 + [H] | 114.6
- chloro: N#Cc1cccc(Cl)c1 | N#Cc1cc[c]c(Cl)c1 + [H] | 114.9
- methylsulfonyl: CS(=O)(=O)c1cccc(C#N)c1 | CS(=O)(=O)c1[c]ccc(C#N)c1 + [H] | 114.9
- cyano: N#Cc1cccc(C#N)c1 | N#Cc1[c]ccc(C#N)c1 + [H] | 115.1
- fluoro: N#Cc1cccc(F)c1 | N#Cc1cc[c]c(F)c1 + [H] | 115.7
- nitro: N#Cc1cccc([N+](=O)[O-])c1 | N#Cc1cc[c]c([N+](=O)[O-])c1 + [H] | 116.1

- aminomethyl: COCOC(=O)C(N)CN | COC[O] + NCC(N)[C]=O | 95.3
- methoxy: COCOC(=O)C(N)OC | COC[O] + COC(N)[C]=O | 95.3
- tert-butyl: COCOC(=O)C(N)C(C)(C)C | COC[O] + CC(C)(C)C(N)[C]=O | 95.6
- vinyl: C=CC(N)C(=O)OCOC | C=CC(N)[C]=O + COC[O] | 95.7
- H: COCOC(=O)CN | COC[O] + NC[C]=O | 95.7
- amino: COCOC(=O)C(N)N | COC[O] + NC(N)[C]=O | 95.7
- dimethylamino: COCOC(=O)C(N)N(C)C | COC[O] + CN(C)C(N)[C]=O | 95.8
- methoxycarbonyl: COCOC(=O)C(N)C(=O)OC | COC[O] + COC(=O)C(N)[C]=O | 95.8
- methyl: COCOC(=O)C(C)N | COC[O] + CC(N)[C]=O | 96.1
- benzyl: COCOC(=O)C(N)Cc1ccccc1 | COC[O] + NC([C]=O)Cc1ccccc1 | 96.3
- ethyl: CCC(N)C(=O)OCOC | CCC(N)[C]=O + COC[O] | 96.4
- mercapto: COCOC(=O)C(N)S | COC[O] + NC(S)[C]=O | 96.4
- isopropyl: COCOC(=O)C(N)C(C)C | COC[O] + CC(C)C(N)[C]=O | 96.5
- hydroxymethyl: COCOC(=O)C(N)CO | COC[O] + NC([C]=O)CO | 96.5
- acetamido: COCOC(=O)C(N)NC(C)=O | COC[O] + CC(=O)NC(N)[C]=O | 96.6
- methylthio: COCOC(=O)C(N)SC | COC[O] + CSC(N)[C]=O | 96.6
- cyclopropyl: COCOC(=O)C(N)C1CC1 | COC[O] + NC([C]=O)C1CC1 | 96.7
- ethynyl: C#CC(N)C(=O)OCOC | C#CC(N)[C]=O + COC[O] | 96.7
- phenyl: COCOC(=O)C(N)c1ccccc1 | COC[O] + NC([C]=O)c1ccccc1 | 96.9
- acetyl: COCOC(=O)C(N)C(C)=O | COC[O] + CC(=O)C(N)[C]=O | 97.1
- formyl: COCOC(=O)C(N)C=O | COC[O] + NC([C]=O)C=O | 97.1
- fluoro: COCOC(=O)C(N)F | COC[O] + NC(F)[C]=O | 97.1
- trifluoromethyl: COCOC(=O)C(N)C(F)(F)F | COC[O] + NC([C]=O)C(F)(F)F | 97.4
- acetoxy: COCOC(=O)C(N)OC(C)=O | COC[O] + CC(=O)OC(N)[C]=O | 97.7
- carboxy: COCOC(=O)C(N)C(=O)O | COC[O] + NC([C]=O)C(=O)O | 98.0
- chloro: COCOC(=O)C(N)Cl | COC[O] + NC(Cl)[C]=O | 98.1
- cyano: COCOC(=O)C(N)C#N | COC[O] + N#CC(N)[C]=O | 98.4
- bromo: COCOC(=O)C(N)Br | COC[O] + NC(Br)[C]=O | 98.4
- carbamoyl: COCOC(=O)C(N)C(N)=O | COC[O] + NC(=O)C(N)[C]=O | 98.6
- hydroxy: COCOC(=O)C(N)O | COC[O] + NC(O)[C]=O | 98.7
- methylsulfonyl: COCOC(=O)C(N)S(C)(=O)=O | COC[O] + CS(=O)(=O)C(N)[C]=O | 99.3
- nitro: COCOC(=O)C(N)[N+](=O)[O-] | COC[O] + NC([C]=O)[N+](=O)[O-] | 99.3